Enthalpies of isomers of C10H20NOP, calculated (gas phase, 298.15 K, ±0.2 kcal/mol):

isomer                        ΔH relative to the lowest isomer listed (kcal/mol)
C=C[C@@H](OC/C=C/P(C)C)N(C)C  0.0
C=C[C@@H](OC/C=C\P(C)C)N(C)C  1.3